**Conformers, computed (gas phase, atoms numbered as in the SMILES, hydrogens last, ±0.004 eV)**

**CN(C)COC(=O)/C=C/C=O**

conformer: shape | energy above the lowest (eV)
- 1: C1-N2-C4-O5 69°; N2-C4-O5-C6 -100°; C4-O5-C6-O7 -3°; O5-C6-C8-C9 -3°; C8-C9-C10-O11 180° | 0.000
- 2: C1-N2-C4-O5 65°; N2-C4-O5-C6 -180°; C4-O5-C6-O7 0°; O5-C6-C8-C9 -180°; C8-C9-C10-O11 180° | 0.009
- 3: C1-N2-C4-O5 65°; N2-C4-O5-C6 180°; C4-O5-C6-O7 0°; O5-C6-C8-C9 0°; C8-C9-C10-O11 180° | 0.012
- 4: C1-N2-C4-O5 62°; N2-C4-O5-C6 100°; C4-O5-C6-O7 2°; O5-C6-C8-C9 -179°; C8-C9-C10-O11 1° | 0.060
- 5: C1-N2-C4-O5 -65°; N2-C4-O5-C6 -176°; C4-O5-C6-O7 -1°; O5-C6-C8-C9 -178°; C8-C9-C10-O11 2° | 0.073

**CN(C)COC(=O)/C=C\CC(=O)O**

- 1: C1-N2-C4-O5 -66°; N2-C4-O5-C6 -178°; C4-O5-C6-O7 -1°; O5-C6-C8-C9 160°; C8-C9-C10-C11 92°; hydrogen bond O13-H···O7 1.77 Å | 0.000
- 2: C1-N2-C4-O5 -64°; N2-C4-O5-C6 -176°; C4-O5-C6-O7 0°; O5-C6-C8-C9 -176°; C8-C9-C10-C11 176° | 0.030
- 3: C1-N2-C4-O5 -65°; N2-C4-O5-C6 179°; C4-O5-C6-O7 1°; O5-C6-C8-C9 -175°; C8-C9-C10-C11 -90° | 0.085
- 4: C1-N2-C4-O5 62°; N2-C4-O5-C6 100°; C4-O5-C6-O7 4°; O5-C6-C8-C9 169°; C8-C9-C10-C11 -122° | 0.097
- 5: C1-N2-C4-O5 76°; N2-C4-O5-C6 82°; C4-O5-C6-O7 6°; O5-C6-C8-C9 159°; C8-C9-C10-C11 93°; hydrogen bond O13-H···O7 1.77 Å | 0.109

**CN(C)COC(=O)/C=C/N**

- 1: C1-N2-C4-O5 -67°; N2-C4-O5-C6 101°; C4-O5-C6-O7 2°; O5-C6-C8-C9 -179°; C8-C9-N10-H21 15° | 0.000
- 2: C1-N2-C4-O5 64°; N2-C4-O5-C6 179°; C4-O5-C6-O7 0°; O5-C6-C8-C9 180°; C8-C9-N10-H21 -161° | 0.023
- 3: C1-N2-C4-O5 65°; N2-C4-O5-C6 -180°; C4-O5-C6-O7 0°; O5-C6-C8-C9 1°; C8-C9-N10-H21 -16° | 0.058
- 4: C1-N2-C4-O5 -169°; N2-C4-O5-C6 179°; C4-O5-C6-O7 -1°; O5-C6-C8-C9 -179°; C8-C9-N10-H21 -15° | 0.147
- 5: C1-N2-C4-O5 69°; N2-C4-O5-C6 -179°; C4-O5-C6-O7 -1°; O5-C6-C8-C9 1°; C8-C9-N10-H21 162° | 0.177

**CN(C)COC(=O)/C=C\N**

- 1: C1-N2-C4-O5 68°; N2-C4-O5-C6 -100°; C4-O5-C6-O7 -3°; O5-C6-C8-C9 179°; C8-C9-N10-H21 -177°; hydrogen bond N10-H···O7 1.98 Å | 0.000
- 2: C1-N2-C4-O5 64°; N2-C4-O5-C6 179°; C4-O5-C6-O7 0°; O5-C6-C8-C9 180°; C8-C9-N10-H21 1°; hydrogen bond N10-H···O7 1.98 Å | 0.019
- 3: C1-N2-C4-O5 169°; N2-C4-O5-C6 -180°; C4-O5-C6-O7 2°; O5-C6-C8-C9 180°; C8-C9-N10-H21 -180°; hydrogen bond N10-H···O7 1.99 Å | 0.147
- 4: C1-N2-C4-O5 65°; N2-C4-O5-C6 180°; C4-O5-C6-O7 0°; O5-C6-C8-C9 0°; C8-C9-N10-H21 11° | 0.164